## Conformers, calculated (gas phase, atoms numbered as in the SMILES, hydrogens last, ±0.004 eV)

### CP(C)Oc1cnnn1Cc1nnsn1

conformer	shape	energy above the lowest (eV)
1	C1-P2-O4-C5 94°; P2-O4-C5-C6 29°; N8-N9-C10-C11 -114°; N9-C10-C11-N12 -136°	0.000
2	C1-P2-O4-C5 -98°; P2-O4-C5-C6 -26°; N8-N9-C10-C11 83°; N9-C10-C11-N12 48°	0.011
3	C1-P2-O4-C5 -176°; P2-O4-C5-C6 21°; N8-N9-C10-C11 -84°; N9-C10-C11-N12 -52°	0.011
4	C1-P2-O4-C5 140°; P2-O4-C5-C6 42°; N8-N9-C10-C11 -88°; N9-C10-C11-N12 -56°	0.022
5	C1-P2-O4-C5 -154°; P2-O4-C5-C6 -6°; N8-N9-C10-C11 124°; N9-C10-C11-N12 135°	0.024

### CP(C)Oc1nnns1

conformer	shape	energy above the lowest (eV)
1	C1-P2-O4-C5 179°; P2-O4-C5-N6 -13°	0.000
2	C1-P2-O4-C5 126°; P2-O4-C5-N6 -178°	0.059
3	C1-P2-O4-C5 -52°; P2-O4-C5-N6 1°	0.060
4	C1-P2-O4-C5 107°; P2-O4-C5-N6 -175°	0.060